Isomers, computed (gas phase, 298.15 K):

C7H9NO5 (±0.2 kcal/mol):

{"isomer": "CC(=O)O/C=C/C(=O)OCC(N)=O", "delta_h_relative_to_the_lowest_isomer_listed_kcal_per_mol": 0.0}
{"isomer": "CC(=O)O/C=C\\C(=O)OCC(N)=O", "delta_h_relative_to_the_lowest_isomer_listed_kcal_per_mol": 2.3}

C17H16O (±0.3 kcal/mol):

{"isomer": "O=Cc1cccc(/C=C\\CCc2ccccc2)c1", "delta_h_relative_to_the_lowest_isomer_listed_kcal_per_mol": 0.0}
{"isomer": "O=Cc1cccc(/C=C/CCc2ccccc2)c1", "delta_h_relative_to_the_lowest_isomer_listed_kcal_per_mol": 0.0}

C12H12FN3O2S (±0.3 kcal/mol):

{"isomer": "CNc1ccccc1C(=O)O[C@@H]1SCN[C@]1(F)C#N", "delta_h_relative_to_the_lowest_isomer_listed_kcal_per_mol": 0.0}
{"isomer": "CNc1ccccc1C(=O)O[C@@H]1SCN[C@@]1(F)C#N", "delta_h_relative_to_the_lowest_isomer_listed_kcal_per_mol": 2.2}

C6H7NO4 (±0.2 kcal/mol):

{"isomer": "C=C/C(O)=C/C(=O)C[N+](=O)[O-]", "delta_h_relative_to_the_lowest_isomer_listed_kcal_per_mol": 0.0}
{"isomer": "C=C/C(O)=C\\C(=O)C[N+](=O)[O-]", "delta_h_relative_to_the_lowest_isomer_listed_kcal_per_mol": 9.7}

C9H17Cl (±0.2 kcal/mol):

{"isomer": "CC(C)[C@@H]1CCC[C@H](Cl)C1", "delta_h_relative_to_the_lowest_isomer_listed_kcal_per_mol": 0.0}
{"isomer": "CC(C)[C@@H]1CCC[C@@H](Cl)C1", "delta_h_relative_to_the_lowest_isomer_listed_kcal_per_mol": 0.4}

C12H13NO3 (±0.7 kcal/mol):

{"isomer": "O=C(O)N1C[C@@H](Cc2ccccc2)CC1=O", "delta_h_relative_to_the_lowest_isomer_listed_kcal_per_mol": 0.0}
{"isomer": "COC(=O)[C@@H]1CC(=O)N(c2ccccc2)C1", "delta_h_relative_to_the_lowest_isomer_listed_kcal_per_mol": 20.6}
{"isomer": "CC(=O)O[C@@H]1NC(=O)[C@H]1c1ccc(C)cc1", "delta_h_relative_to_the_lowest_isomer_listed_kcal_per_mol": 26.5}
{"isomer": "O=C(O)c1cccc(C(=O)NCC2CC2)c1", "delta_h_relative_to_the_lowest_isomer_listed_kcal_per_mol": 28.6}
{"isomer": "C=C[C@@H](NC(=O)c1ccccc1)OC(C)=O", "delta_h_relative_to_the_lowest_isomer_listed_kcal_per_mol": 29.3}
{"isomer": "CC(=O)CCC(O)(O)c1ccc(C#N)cc1", "delta_h_relative_to_the_lowest_isomer_listed_kcal_per_mol": 29.6}
{"isomer": "C=Cc1cccc(C(=O)NCC(=O)OC)c1", "delta_h_relative_to_the_lowest_isomer_listed_kcal_per_mol": 31.5}
{"isomer": "C[C@@H](Cc1ccc(C#N)cc1)OC(=O)CO", "delta_h_relative_to_the_lowest_isomer_listed_kcal_per_mol": 31.8}
{"isomer": "CC(=O)OCC(=O)/N=C\\Cc1ccccc1", "delta_h_relative_to_the_lowest_isomer_listed_kcal_per_mol": 36.6}
{"isomer": "CC(=O)O[C@@H](C=O)/C=C/c1ccc(N)cc1", "delta_h_relative_to_the_lowest_isomer_listed_kcal_per_mol": 42.8}
{"isomer": "COC(=O)C[C@@H](C#N)c1ccc(OC)cc1", "delta_h_relative_to_the_lowest_isomer_listed_kcal_per_mol": 45.3}
{"isomer": "C=CCOC/C=C/c1ccc([N+](=O)[O-])cc1", "delta_h_relative_to_the_lowest_isomer_listed_kcal_per_mol": 133.5}

C4H6FNO2 (±0.18 kcal/mol):

{"isomer": "O=C(O)C/N=C/CF", "delta_h_relative_to_the_lowest_isomer_listed_kcal_per_mol": 0.0}
{"isomer": "O=C(O)C/N=C\\CF", "delta_h_relative_to_the_lowest_isomer_listed_kcal_per_mol": 1.4}

C5H10N2O2S (±0.5 kcal/mol):

{"isomer": "CC(C)NC(=S)NC(=O)O", "delta_h_relative_to_the_lowest_isomer_listed_kcal_per_mol": 0.0}
{"isomer": "CC(=O)NC(=S)NCCO", "delta_h_relative_to_the_lowest_isomer_listed_kcal_per_mol": 17.5}
{"isomer": "CC(=O)CNC(=S)NCO", "delta_h_relative_to_the_lowest_isomer_listed_kcal_per_mol": 29.8}
{"isomer": "CCNC(=S)NOC(C)=O", "delta_h_relative_to_the_lowest_isomer_listed_kcal_per_mol": 54.6}
{"isomer": "C[S@@](=O)[C@H]1C(=O)N[C@H]1CN", "delta_h_relative_to_the_lowest_isomer_listed_kcal_per_mol": 57.2}
{"isomer": "OCCNC(=S)N[C@@H]1CO1", "delta_h_relative_to_the_lowest_isomer_listed_kcal_per_mol": 61.9}